Computed reaction enthalpies from bond strengths (isolated molecules, 298.15 K, bond dissociation enthalpies in kJ/mol, ±2 kJ/mol)

O=C(O)C1COC1=O + Br -> O=C1OCC1Br + O=CO
Broken: C-C in O=C(O)C1COC1=O 374.3, Br-H in Br 364.7
Formed: C-Br in O=C1OCC1Br 276.2, C-H in O=CO 411.6
ΔH = 739.0 - 687.8 = 51.2 kJ/mol

O=C1OCC1C1CO1 + F -> FC1CO1 + O=C1CCO1
Broken: C-C in O=C1OCC1C1CO1 400.9, F-H in F 570.3
Formed: C-F in FC1CO1 511.6, C-H in O=C1CCO1 420.0
ΔH = 971.2 - 931.6 = 39.6 kJ/mol